Electron affinities of radicals, calculated (gas phase, 298.15 K, ±1.8 kJ/mol):

{"radical": "[NH]CC(N)CC1CC1", "anion": "[NH-]CC(N)CC1CC1", "electron_affinity_kj_per_mol": 90.1}
{"radical": "[NH]C(CN)CCN", "anion": "[NH-]C(CN)CCN", "electron_affinity_kj_per_mol": 100.9}
{"radical": "[NH]CCC(N)CC1CC1", "anion": "[NH-]CCC(N)CC1CC1", "electron_affinity_kj_per_mol": 101.3}
{"radical": "[NH]C(CN)CC1CC1", "anion": "[NH-]C(CN)CC1CC1", "electron_affinity_kj_per_mol": 107.1}
{"radical": "[NH]CC(N)CCN", "anion": "[NH-]CC(N)CCN", "electron_affinity_kj_per_mol": 109.6}
{"radical": "[NH]C(CCN)CC1CC1", "anion": "[NH-]C(CCN)CC1CC1", "electron_affinity_kj_per_mol": 111.4}
{"radical": "[NH]CCC(N)CN", "anion": "[NH-]CCC(N)CN", "electron_affinity_kj_per_mol": 113.0}
{"radical": "[NH]CC(N)CCl", "anion": "[NH-]CC(N)CCl", "electron_affinity_kj_per_mol": 117.5}
{"radical": "[NH]CC(N)CCO", "anion": "[NH-]CC(N)CCO", "electron_affinity_kj_per_mol": 119.4}
{"radical": "[NH]CC(N)CC(F)(F)F", "anion": "[NH-]CC(N)CC(F)(F)F", "electron_affinity_kj_per_mol": 123.9}
{"radical": "[NH]CCC(N)CS", "anion": "[NH-]CCC(N)CS", "electron_affinity_kj_per_mol": 128.5}
{"radical": "[NH]CCC(N)C[N+](=O)[O-]", "anion": "[NH-]CCC(N)C[N+](=O)[O-]", "electron_affinity_kj_per_mol": 138.8}
{"radical": "[NH]C(CN)CC(F)(F)F", "anion": "[NH-]C(CN)CC(F)(F)F", "electron_affinity_kj_per_mol": 140.1}
{"radical": "[NH]C(CN)CCl", "anion": "[NH-]C(CN)CCl", "electron_affinity_kj_per_mol": 149.0}
{"radical": "[NH]C(CN)CCO", "anion": "[NH-]C(CN)CCO", "electron_affinity_kj_per_mol": 159.4}
{"radical": "NCCC(N)[CH]C(N)=O", "anion": "NCCC(N)[CH-]C(N)=O", "electron_affinity_kj_per_mol": 160.8}
{"radical": "[NH]C(CS)CCO", "anion": "[NH-]C(CS)CCO", "electron_affinity_kj_per_mol": 178.4}
{"radical": "[NH]C(CCN)C[N+](=O)[O-]", "anion": "[NH-]C(CCN)C[N+](=O)[O-]", "electron_affinity_kj_per_mol": 181.0}
{"radical": "NCC(N)CC[O]", "anion": "NCC(N)CC[O-]", "electron_affinity_kj_per_mol": 212.2}
{"radical": "NCCC(N)C[S]", "anion": "NCCC(N)C[S-]", "electron_affinity_kj_per_mol": 224.7}
{"radical": "NC(CS)CC[O]", "anion": "NC(CS)CC[O-]", "electron_affinity_kj_per_mol": 233.1}
{"radical": "NC(C[S])CCO", "anion": "NC(C[S-])CCO", "electron_affinity_kj_per_mol": 239.8}
{"radical": "NC(C[S])C[N+](=O)[O-]", "anion": "NC(C[S-])C[N+](=O)[O-]", "electron_affinity_kj_per_mol": 261.7}
{"radical": "C#CCC([O])CBr", "anion": "C#CCC([O-])CBr", "electron_affinity_kj_per_mol": 265.2}
{"radical": "[NH]C(=O)CC(N)CCN", "anion": "[NH-]C(=O)CC(N)CCN", "electron_affinity_kj_per_mol": 297.1}
{"radical": "[C]#CCC(O)CBr", "anion": "[C-]#CCC(O)CBr", "electron_affinity_kj_per_mol": 338.2}